# Calculated reaction thermochemistry (isolated molecules, 298.15 K, ±3 kJ/mol)

| reaction | type | ΔH (kJ/mol) | Gibbs energy of reaction (kJ/mol) |
| --- | --- | --- | --- |
| CCc1cccc2cc(Cl)[nH]c12 + ClCl → CC(Cl)c1cccc2cc(Cl)[nH]c12 + Cl | chlorination of a saturated carbon | -132 | -127 |
| CCc1cccc2cc(Cl)[nH]c12 + ClCl → ClCCc1cccc2cc(Cl)[nH]c12 + Cl | chlorination of a saturated carbon | -122 | -117 |